**Geometry, computed (isolated molecules, Å, at the energy minimum)**

23
C7H11NO4
O 0.277 -1.076 -2.181
H 1.241 1.168 -0.143
H -0.106 0.973 1.964
H 3.138 0.249 -1.918
H -2.198 2.040 0.104
O -2.932 1.650 0.616
H 2.794 -1.462 -2.299
H -1.238 -1.002 -0.097
C -0.261 0.012 1.483
H -0.624 -2.093 1.973
C -0.085 -1.203 2.267
C -1.191 0.014 0.299
C -2.582 0.376 0.825
C 0.642 0.968 -1.030
C 2.561 -0.633 -1.639
H -1.278 0.780 -1.560
N -0.777 1.001 -0.705
O 0.928 -0.773 1.345
H 0.856 1.769 -1.741
C 1.091 -0.339 -1.672
H 2.827 -0.890 -0.613
O -3.275 -0.405 1.413
H 0.191 -1.125 3.309
SMILES: CC(=O)CN[C@H](C(=O)O)[C@H]1CO1

23
C7H11NO4
C 0.291 -1.867 -0.581
O -0.795 -1.869 -1.119
H -1.302 0.418 -1.606
H 1.181 -3.269 -1.923
H 1.466 -0.665 0.741
H 2.028 -3.103 -0.359
H 2.154 -1.825 -1.563
H -1.329 -0.400 0.368
C 0.057 1.761 -0.483
H 0.516 -1.925 1.513
C 1.484 -2.578 -1.143
H 0.393 2.790 -0.495
C 0.490 -1.149 0.741
H -0.730 1.903 -2.524
C -0.180 1.208 0.905
O -1.274 3.275 1.469
O -1.930 1.433 2.539
H -1.665 0.497 2.450
N -0.570 -0.189 1.012
C -1.187 2.092 1.648
H 0.755 1.321 1.463
O 0.755 0.894 -1.381
C -0.608 1.246 -1.674
SMILES: CC(=O)CN[C@H](C(=O)O)[C@@H]1CO1

56
C21H32N2O
H 1.690 -0.831 -3.305
H 2.617 2.055 -1.119
C 0.128 -1.317 1.370
H 1.285 -0.427 3.787
H -0.275 1.407 4.192
C -2.466 -1.717 0.179
H 0.366 -0.823 -2.134
H 2.043 -0.768 1.895
H -3.506 -2.022 0.294
C 0.037 1.918 -2.001
C -0.580 0.598 3.527
H 1.994 0.485 -0.566
H 1.015 -4.072 -0.314
C 0.884 -3.423 0.551
C -0.226 -2.409 0.359
C -1.786 2.303 -0.434
H 3.212 0.559 -1.843
H -2.474 -0.775 2.104
H -1.795 -3.624 -0.070
C -2.198 -0.516 1.084
C -0.709 1.522 -0.860
H -2.358 2.022 0.431
H -1.639 0.417 3.726
C 2.327 1.050 -1.433
N 1.559 -1.164 1.103
C -2.148 3.465 -1.106
C 1.245 1.131 -2.517
H -2.859 0.289 0.776
H 0.099 -0.217 -3.772
H 2.731 1.196 -4.056
N -1.598 -2.842 0.541
H 2.745 -2.891 1.569
C 0.818 -0.275 -2.953
C -1.438 3.863 -2.222
H 2.248 2.799 -3.513
H 0.657 1.314 1.912
H 0.514 -2.638 3.019
C -0.364 3.088 -2.647
C 1.880 1.799 -3.739
H -0.973 1.943 1.894
H -1.142 -2.099 2.958
H 1.187 1.862 -4.579
H 2.707 -2.434 -0.131
H 0.019 -1.013 4.838
C -0.390 1.044 2.080
C -0.114 -1.768 2.825
H 0.681 -4.050 1.418
C -0.724 -0.053 1.066
H -1.704 4.762 -2.760
H -2.317 -1.410 -0.865
H 0.182 3.417 -3.516
O -0.333 0.350 -0.263
C 2.103 -2.506 0.775
C 0.217 -0.664 3.824
H -0.089 -1.957 -0.631
H -2.987 4.044 -0.745
SMILES: CC(C)(C)c1ccccc1O[C@]12CCCC[C@]13NCC[C@H]3NCC2

56
C21H32N2O
C 2.851 -0.169 0.369
C -3.306 -2.836 0.553
C 1.690 0.541 0.056
C 4.101 0.440 0.361
H 0.229 -2.569 2.222
H 0.410 -3.311 -0.538
C -0.532 2.763 0.264
N -1.869 -2.967 0.138
N -1.479 -0.114 2.376
C -1.815 -0.847 -0.945
H -1.609 0.216 -0.874
H -2.892 -0.955 -1.069
H 0.931 -0.812 -2.199
H 3.167 3.520 -0.563
H -1.726 -2.097 2.309
C 0.197 -1.413 0.420
H 0.829 2.277 -2.884
C -1.352 -1.585 0.315
H -3.930 -2.819 -0.338
H 1.885 -2.364 -0.615
C -1.130 -1.488 -2.166
H -1.618 -2.446 -2.340
C 1.787 1.909 -0.315
H -0.150 3.070 1.238
C 0.068 2.179 -2.109
H -1.310 -0.871 -3.049
C -0.085 -0.462 2.745
C 0.380 -1.738 -2.030
H 2.802 -1.211 0.621
H 5.171 2.273 0.030
C -2.006 -1.255 1.669
H 1.351 4.688 -0.133
H -0.990 1.786 0.359
C 0.801 -2.302 -0.666
H -1.303 3.472 -0.039
C 3.060 2.481 -0.298
H -4.047 -1.686 2.299
C 0.590 2.744 -0.781
H -3.586 -3.715 1.132
H -3.944 -0.736 0.814
O 0.435 -0.009 0.078
C 4.211 1.777 0.037
H -1.467 0.698 1.777
H 1.720 4.302 -1.823
H 0.083 4.744 -1.357
C -3.470 -1.529 1.391
H -0.196 1.130 -2.022
H 1.638 -1.563 2.069
C 0.974 4.204 -1.035
H -0.817 2.733 -2.428
H -0.074 -0.786 3.788
H -1.412 -3.568 0.816
H 0.692 -2.430 -2.812
H 0.525 0.437 2.679
H 4.974 -0.146 0.611
C 0.567 -1.585 1.892
SMILES: CC(C)(C)c1ccccc1O[C@]12CCCC[C@@]13NCC[C@@H]3NCC2